Bonds broken and formed (computed, gas phase, 298.15 K, bond dissociation enthalpies in kcal/mol, ±0.5 kcal/mol)

OCN1CCN(F)CC1 + N -> NF + OCN1CCNCC1: ΔH 14.1 kcal/mol
  broken: F-N in OCN1CCN(F)CC1 72.1, N-H in N 107.2
  formed: F-N in NF 69.7, N-H in OCN1CCNCC1 95.5